# Proton affinities of Oc1ccc(C(F)(F)F)cn1, computed (isolated molecules, 298.15 K, ±0.5 kcal/mol)

ion formed: atom, proton affinity (kcal/mol)
Oc1ccc(C(F)(F)F)c[nH+]1: N, 209.5
[OH2+]c1ccc(C(F)(F)F)cn1: O, 167.6